## Conformers of C=C(C)[C@@H]1C(=O)NC(=O)[C@@H]1C(C)C (computed, gas phase, atoms numbered as in the SMILES, hydrogens last, ±0.1 kcal/mol)

conformer	shape	relative energy (kcal/mol)
1	C1-C2-C4-C5 13°; C8-C10-C11-C12 76°	0.00
2	C1-C2-C4-C5 80°; C8-C10-C11-C12 -171°	0.73
3	C1-C2-C4-C5 -142°; C8-C10-C11-C12 -42°	1.29
4	C1-C2-C4-C5 -133°; C8-C10-C11-C12 173°	1.92